A relaxed molecule, calculated positions (Å). Atoms in no particular order

atom x y z
C1 -0.246 0.843 0.759
H2 2.238 1.828 0.265
H3 2.389 0.130 -0.190
H4 -2.008 -2.573 -0.351
H5 0.228 0.090 1.391
N6 1.133 -2.176 0.095
H7 -3.136 -0.573 0.091
O8 -0.137 0.893 -1.618
C9 -2.062 -0.586 0.209
H10 2.364 1.375 -1.458
C11 0.475 0.939 -0.580
C12 -1.406 -1.734 -0.039
C13 1.966 1.089 -0.489
C14 -0.006 -1.962 0.038
H15 -0.163 1.807 1.260
O16 -1.632 0.610 0.617

Bonds of each atom but hydrogen, with their lengths:
C1: H5 1.091, C11 1.524, H15 1.090, O16 1.413
N6: C14 1.160
O8: C11 1.206
C9: H7 1.081, C12 1.345, O16 1.335
C11: C1 1.524, O8 1.206, C13 1.501
C12: H4 1.079, C9 1.345, C14 1.421
C13: H2 1.090, H3 1.090, H10 1.086, C11 1.501
C14: N6 1.160, C12 1.421
O16: C1 1.413, C9 1.335

Double bonds: O8=C11, C9=C12
Triple bond: N6#C14

SMILES: CC(=O)CO/C=C\C#N

Atoms in the order of the SMILES: C13, C11, O8, C1, O16, C9, C12, C14, N6